**Geometry (calculated, gas phase, Å, at the energy minimum)**

15
C5H8BCl
Cl 0.547 -3.106 0.370
C -0.540 -0.624 0.488
H 1.690 -0.158 1.227
H 1.573 2.137 -0.012
H -0.960 -0.727 -0.514
H -1.229 0.063 1.005
C 1.119 1.299 -0.549
C -0.001 1.758 -1.360
C -0.957 2.111 -2.005
H -1.514 -2.425 1.239
B 0.825 0.127 0.454
H 1.924 0.929 -1.198
C -0.538 -1.952 1.213
H -1.787 2.432 -2.583
H -0.152 -1.862 2.224

Structure: C#CCBCCCl

14
C4H5N3O2
C 0.364 -0.450 0.287
C 0.170 -2.540 1.268
N -1.702 2.045 -1.303
C -0.505 2.580 -1.350
H -0.267 3.537 -1.776
H 0.913 -2.982 0.610
H 1.397 1.874 -0.664
H -0.628 -3.241 1.475
O -0.462 -1.427 0.620
N -1.579 0.824 -0.682
C -0.313 0.675 -0.381
N 0.406 1.757 -0.781
O 1.557 -0.437 0.489
H 0.649 -2.215 2.187

Structure: COC(=O)c1nnc[nH]1

17
C7H7FOS
C -0.792 -2.167 2.315
H -0.304 -0.680 -1.895
C 0.227 -0.099 2.160
H -1.220 -3.077 2.700
H -0.162 -1.114 4.089
H 1.251 0.738 -3.376
C 0.172 0.239 -1.574
H 0.700 0.809 2.505
H -1.272 1.775 -2.835
S -0.755 -1.888 0.625
C 0.018 -0.360 0.829
F 1.142 2.303 -2.151
H 0.870 1.429 -0.007
C -0.236 -1.134 3.013
O -0.557 1.549 -3.438
C 0.382 0.502 -0.279
C 0.537 1.176 -2.680

Structure: O[C@@H](F)/C=C/c1cccs1

17
C7H7FOS
C -0.301 -2.326 1.052
H -1.052 -3.096 0.977
H -1.328 -0.675 -0.001
O -1.870 1.279 -1.323
H 1.253 -3.378 2.204
C 0.890 -2.497 1.703
F -0.358 1.945 -2.863
H 1.618 1.690 1.000
C -0.442 -1.025 0.505
H -0.308 0.193 -1.906
H -2.047 2.129 -0.912
H 0.674 2.853 -0.843
S 1.841 -1.080 1.656
C 0.397 1.820 -0.675
C 0.916 1.157 0.369
C -0.534 1.235 -1.686
C 0.652 -0.225 0.742

Structure: O[C@@H](F)/C=C\c1cccs1

23
C9H14
H -2.116 1.024 0.404
H -1.412 -1.113 -0.648
H -0.942 0.989 -1.710
C 2.088 1.725 -1.080
H 1.352 -0.937 0.598
H -0.176 -1.161 -2.818
C -0.381 -0.596 1.833
H -0.939 1.363 2.558
C 0.974 1.275 -0.970
H -1.408 -0.970 1.904
H 1.352 -1.203 -1.939
H 3.065 2.126 -1.185
C 0.298 -1.231 0.624
H 0.274 -2.320 0.701
H 0.128 -0.893 2.750
H 0.612 1.309 1.736
C 0.297 -1.470 -1.885
C -0.410 0.923 1.711
C -0.360 -0.807 -0.686
C -0.377 0.729 -0.810
C -1.073 1.354 0.409
H 0.225 -2.555 -1.811
H -1.072 2.440 0.315

Structure: C#C[C@@H]1CCCC[C@@H]1C